**Conformers (calculated, isolated molecules, atoms numbered as in the SMILES, hydrogens last, machine-learned potential, ±0.1 kcal/mol)**

CN(C)c1ccccc1N(C)c1ccncn1:

| conformer | shape | relative energy (kcal/mol) |
| --- | --- | --- |
| 1 | C1-N2-C4-C5 13°; C8-C9-N10-C11 -112°; C9-N10-C12-C13 13° | 0.00 |
| 2 | C1-N2-C4-C5 -120°; C8-C9-N10-C11 58°; C9-N10-C12-C13 5° | 0.54 |
| 3 | C1-N2-C4-C5 -11°; C8-C9-N10-C11 -64°; C9-N10-C12-C13 -6° | 1.03 |

OCc1cc(Br)ccc1Br:

| conformer | shape | relative energy (kcal/mol) |
| --- | --- | --- |
| 1 | H11-O1-C2-C3 -70°; O1-C2-C3-C4 -107° | 0.00 |
| 2 | H11-O1-C2-C3 180°; O1-C2-C3-C4 0° | 0.10 |
| 3 | H11-O1-C2-C3 -164°; O1-C2-C3-C4 -101° | 2.00 |

16
OCc1cc(Br)ccc1Br conformer 1, 0.00 kcal/mol
O -0.518 0.285 2.802
C 0.562 -0.126 1.984
C 0.230 -0.088 0.515
C 0.020 -1.275 -0.184
C -0.296 -1.251 -1.535
Br -0.574 -2.877 -2.451
C -0.415 -0.053 -2.224
C -0.213 1.139 -1.540
C 0.106 1.108 -0.190
Br 0.367 2.762 0.699
H -0.643 1.228 2.669
H 0.783 -1.151 2.272
H 1.450 0.481 2.176
H 0.102 -2.220 0.336
H -0.662 -0.047 -3.275
H -0.301 2.085 -2.054

16
OCc1cc(Br)ccc1Br conformer 2, 0.10 kcal/mol
O -2.251 1.405 -0.738
C -0.857 1.641 -0.748
C -0.151 0.437 -0.193
C -0.871 -0.682 0.223
C -0.200 -1.785 0.731
Br -1.196 -3.293 1.278
C 1.182 -1.810 0.842
C 1.906 -0.699 0.429
C 1.237 0.404 -0.081
Br 2.260 1.897 -0.636
H -2.687 2.183 -1.088
H -0.599 2.515 -0.142
H -0.495 1.829 -1.764
H -1.946 -0.675 0.144
H 1.686 -2.677 1.241
H 2.984 -0.690 0.502

16
OCc1cc(Br)ccc1Br conformer 3, 2.00 kcal/mol
O -0.464 2.687 -0.126
C 0.377 1.783 -0.830
C 0.148 0.411 -0.271
C 1.067 -0.126 0.629
C 0.863 -1.383 1.177
Br 2.132 -2.078 2.389
C -0.255 -2.135 0.848
C -1.179 -1.611 -0.048
C -0.973 -0.352 -0.596
Br -2.259 0.304 -1.815
H -0.515 3.504 -0.626
H 1.428 2.051 -0.698
H 0.147 1.789 -1.897
H 1.941 0.449 0.902
H -0.404 -3.113 1.280
H -2.056 -2.179 -0.320

COc1cccc(OCCl)c1:

| conformer | shape | relative energy (kcal/mol) |
| --- | --- | --- |
| 1 | C1-O2-C3-C4 178°; C6-C7-O8-C9 11°; C7-O8-C9-Cl10 -80° | 0.00 |
| 2 | C1-O2-C3-C4 0°; C6-C7-O8-C9 -171°; C7-O8-C9-Cl10 -80° | 0.07 |
| 3 | C1-O2-C3-C4 178°; C6-C7-O8-C9 168°; C7-O8-C9-Cl10 80° | 0.25 |
| 4 | C1-O2-C3-C4 0°; C6-C7-O8-C9 8°; C7-O8-C9-Cl10 -80° | 0.31 |